Geometry of COC1(CCO)CCCC1, C8H16O2 (calculated, isolated molecules, Å, at the energy minimum)

Rotational constants (GHz): 2.117, 1.008, 0.877

26
C8H16O2
H 0.530 1.775 -1.695
C -0.615 -1.351 0.577
H -0.493 2.823 0.199
H 1.179 -0.667 -2.835
H 0.428 -2.653 1.987
C 0.430 -0.855 -2.071
C -1.371 0.925 -0.317
C 0.653 -1.907 1.227
H -1.877 2.934 -0.883
O -0.157 2.440 -1.810
H -2.082 0.946 0.513
H -1.894 0.483 -1.168
C 0.595 0.555 1.291
H 1.403 -0.686 2.894
H 1.242 1.384 1.009
H -0.550 -0.595 -2.473
C -0.981 2.354 -0.662
C -0.201 0.039 0.096
H -1.023 -1.982 -0.212
O 0.781 -0.050 -0.961
H 2.408 -0.635 1.460
C 1.378 -0.668 1.806
H -0.105 0.916 2.047
H 0.447 -1.917 -1.817
H 1.277 -2.387 0.475
H -1.401 -1.219 1.323